Calculated isomers (gas phase, 298.15 K)

C7H10O2S (±0.8 kJ/mol)

{"isomer": "O=C1O[C@@H](C2CC2)C[C@@H]1S", "delta_h_relative_to_the_lowest_isomer_listed_kj_per_mol": 0}
{"isomer": "O=C1O[C@@H](C2CC2)C[C@H]1S", "delta_h_relative_to_the_lowest_isomer_listed_kj_per_mol": 1}

C10H18O2 (±2 kJ/mol)

{"isomer": "C=C[C@@H](C)OC(=O)CC(C)(C)C", "delta_h_relative_to_the_lowest_isomer_listed_kj_per_mol": 54}
{"isomer": "CC[C@@H](CCC1CC1)CC(=O)O", "delta_h_relative_to_the_lowest_isomer_listed_kj_per_mol": 72}
{"isomer": "C#CC[C@@](O)(CC(C)(C)C)OC", "delta_h_relative_to_the_lowest_isomer_listed_kj_per_mol": 233}
{"isomer": "C=C(CO/C=C\\OC)C(C)(C)C", "delta_h_relative_to_the_lowest_isomer_listed_kj_per_mol": 262}
{"isomer": "C#CCC[C@@H](O)[C@H](O)C(C)(C)C", "delta_h_relative_to_the_lowest_isomer_listed_kj_per_mol": 219}
{"isomer": "CC[C@@H]1C(=O)OC[C@H]1C(C)(C)C", "delta_h_relative_to_the_lowest_isomer_listed_kj_per_mol": 0}